Geometry (calculated, isolated molecules, Å, at the energy minimum)

15
C4H6N4O
H 1.0372 1.8673 0.9450
N 0.1632 -2.0587 -1.8129
H 0.7751 -1.1221 -3.5661
N 0.0954 0.5351 -0.8587
N 0.5512 1.7312 1.8184
C -0.1943 -1.8151 -0.5775
N 0.4608 0.2858 -2.1305
H -1.2839 1.6380 0.9050
C 0.4771 -0.9635 -2.5407
H 1.1417 1.2540 2.4817
H -0.4623 -2.6400 0.0700
O -0.6182 -0.3025 1.1662
H -1.2195 0.9904 2.5688
C -0.2336 -0.4871 -0.0966
C -0.6900 1.0869 1.6279
SMILES: NCOc1cncnn1

30
C9H11F2N7O
H -1.5001 -0.3650 3.1370
C -0.5072 0.0556 -1.5625
H -2.0258 1.4273 -1.0441
C -0.5871 -0.8953 -0.5145
N 0.1382 -1.9585 -0.8137
C -1.0117 -1.6717 1.6799
H 0.0634 -1.6561 1.8549
N -1.7204 -1.3071 2.8436
H -1.3112 1.6928 -2.6382
N 0.2838 -0.4457 -2.4983
C -1.0927 1.4235 -1.6067
C 0.8307 1.2625 2.7965
F 2.8219 -1.8469 -2.5754
H 2.1383 1.1269 -0.1474
H 0.7479 2.5535 -1.6240
C 1.4426 1.3589 0.6507
H 1.6580 -3.3984 -2.0991
N 0.6195 -1.6440 -2.0307
O -1.2862 -0.7223 0.6044
N 1.7404 0.9412 1.8674
C 1.6195 -2.4543 -2.6332
C -0.1384 2.4671 -0.9952
H -2.7181 -1.3746 2.7092
C 0.2639 2.0726 0.3919
H -0.6363 3.4343 -0.9596
N -0.2978 1.9348 2.6091
N -0.5864 2.3506 1.3747
H 1.0234 0.9439 3.8115
F 1.3392 -2.6448 -3.9287
H -1.3113 -2.6606 1.3403
SMILES: NCOc1nn(C(F)F)nc1CCc1cncnn1

25
C7H7BN4O5S
O -1.7326 -0.9133 -2.3688
B -1.4067 0.1105 -1.5409
C -0.5293 1.8926 1.2302
S -3.6636 -0.4458 1.6166
H -2.5052 1.1596 3.0686
O -0.6667 2.9216 1.8601
C 1.3436 0.3729 0.1901
H 0.9006 -2.5576 -0.9945
H 2.2935 -2.8144 0.9186
C 0.7890 1.5142 0.7000
H 3.3578 -1.6876 0.3260
C -2.5239 0.7041 2.0918
C -2.0096 0.1541 -0.0862
H -2.3684 -1.4992 -1.9463
O 0.7713 -0.8006 -0.0447
C -1.6538 0.9374 1.0538
O 1.7715 2.4346 0.7388
N 2.6601 0.6404 -0.0732
H 2.0535 -1.3295 -1.5850
N 2.9160 1.8457 0.2405
O -0.6211 1.1278 -1.9774
N -3.0697 -0.6278 0.0961
H -0.3711 1.0204 -2.8980
C 1.6232 -1.8026 -0.7067
N 2.6417 -2.3573 0.0907
SMILES: NCOc1nnoc1C(=O)c1csnc1B(O)O

24
C7H10F2N3OP
C -0.5163 -1.3942 1.5444
H -0.2945 -3.4293 1.5167
C -0.3273 0.1276 -0.8520
C 0.4130 -0.8966 -1.4173
H -1.7727 -2.9335 1.0450
H -1.7888 1.3507 2.4127
N -0.7851 -2.7206 0.9874
H 0.3865 -1.9046 -1.0304
F 0.7264 0.9718 2.7492
H 0.5541 -1.2006 1.4905
C 1.1830 -0.5506 -2.5264
H 0.8625 1.8506 0.9672
F 0.1859 3.0563 2.3934
C 0.1915 1.8201 1.8225
H 2.3851 -1.0571 -3.8500
C -1.2161 1.4141 1.4862
N -0.3180 1.3819 -1.3560
N 1.2150 0.6716 -3.0365
O 1.9340 -1.4897 -3.1151
H 0.4680 2.5756 -2.8287
H -0.8194 -1.2645 2.5886
C 0.4514 1.5754 -2.4167
P -1.4648 -0.1551 0.5525
H -1.6534 2.2005 0.8727
SMILES: NC[P@@](CC(F)F)c1cc(O)ncn1

16
C3H7FN2O2S
C 0.7084 -0.7178 0.3562
S -0.8940 -0.5107 -0.4170
N 1.8439 -0.0463 -0.1768
H 1.5884 0.4117 -1.0464
O -0.5991 -0.0930 -1.7619
C 1.7247 -1.5189 -0.3275
F 0.5922 -0.7230 1.7058
H -0.6253 2.3640 -0.5274
H -1.7047 0.5436 1.5160
H 0.0917 1.9837 0.9052
C -1.5750 0.8826 0.4911
H 1.4807 -1.9193 -1.3013
H -2.5569 1.0188 0.0372
H 2.4088 -2.0828 0.2872
O -1.6906 -1.6715 -0.1676
N -0.7932 2.0790 0.4270
SMILES: NCS(=O)(=O)[C@@]1(F)CN1